Relaxed molecules: calculated positions (Å); atoms in the order of the SMILES, hydrogens last

| atom | x (Å) | y (Å) | z (Å) |
| --- | --- | --- | --- |
| C1 | 2.609 | -0.543 | 0.897 |
| S2 | 2.089 | 0.978 | 0.088 |
| C3 | 0.600 | 0.392 | -0.732 |
| C4 | -0.564 | 0.051 | 0.209 |
| N5 | -1.035 | 1.311 | 0.821 |
| O6 | -0.673 | 1.456 | 1.962 |
| C7 | -1.668 | -0.598 | -0.616 |
| N8 | -2.688 | 0.212 | -0.974 |
| O9 | -1.574 | -1.762 | -0.947 |
| H10 | 3.568 | -0.333 | 1.363 |
| H11 | 2.735 | -1.341 | 0.168 |
| H12 | 1.907 | -0.847 | 1.669 |
| H13 | 0.295 | 1.187 | -1.414 |
| H14 | 0.823 | -0.496 | -1.323 |
| H15 | -0.251 | -0.647 | 0.986 |
| H16 | -2.738 | 1.157 | -0.636 |
| H17 | -3.435 | -0.175 | -1.522 |

Bonds of each atom but hydrogen, with their lengths:
C1: S2 1.800, H10 1.087, H11 1.088, H12 1.087
S2: C1 1.800, C3 1.798
C3: S2 1.798, C4 1.535, H13 1.091, H14 1.090
C4: C3 1.535, N5 1.478, C7 1.523, H15 1.090
N5: C4 1.478, O6 1.206
O6: N5 1.206
C7: C4 1.523, N8 1.351, O9 1.214
N8: C7 1.351, H16 1.005, H17 1.004
O9: C7 1.214

Double bonds: N5=O6, C7=O9

C4 [C@@H]: H15, N5, C7 clockwise seen from C3

SMILES: CSC[C@@H](N=O)C(N)=O


| atom | x (Å) | y (Å) | z (Å) |
| --- | --- | --- | --- |
| N1 | 1.780 | -2.227 | 2.575 |
| C2 | 1.206 | -1.343 | 2.098 |
| C3 | 0.458 | -0.186 | 1.543 |
| N4 | -0.682 | 0.132 | 2.416 |
| C5 | 1.403 | 1.031 | 1.503 |
| B6 | 0.722 | 2.378 | 1.010 |
| O7 | -0.573 | 2.689 | 1.275 |
| O8 | 1.504 | 3.266 | 0.339 |
| C9 | -0.024 | -0.543 | 0.144 |
| C10 | -1.291 | -0.196 | -0.314 |
| C11 | -1.684 | -0.488 | -1.615 |
| C12 | -0.815 | -1.135 | -2.492 |
| N13 | -1.183 | -1.377 | -3.813 |
| C14 | 0.459 | -1.482 | -2.035 |
| C15 | 0.843 | -1.192 | -0.737 |
| H16 | -0.349 | 0.256 | 3.364 |
| H17 | -1.332 | -0.646 | 2.430 |
| H18 | 1.805 | 1.192 | 2.510 |
| H19 | 2.259 | 0.793 | 0.873 |
| H20 | -0.986 | 1.946 | 1.745 |
| H21 | 1.020 | 4.066 | 0.121 |
| H22 | -1.984 | 0.316 | 0.336 |
| H23 | -2.672 | -0.204 | -1.950 |
| H24 | -0.688 | -2.133 | -4.255 |
| H25 | -2.175 | -1.444 | -3.967 |
| H26 | 1.150 | -1.983 | -2.701 |
| H27 | 1.831 | -1.486 | -0.403 |

Bonds of each atom but hydrogen, with their lengths:
N1: C2 1.157
C2: N1 1.157, C3 1.485
C3: C2 1.485, N4 1.471, C5 1.541, C9 1.522
N4: C3 1.471, H16 1.012, H17 1.014
C5: C3 1.541, B6 1.588, H18 1.096, H19 1.089
B6: C5 1.588, O7 1.358, O8 1.360
O7: B6 1.358, H20 0.971
O8: B6 1.360, H21 0.960
C9: C3 1.522, C10 1.391, C15 1.396
C10: C9 1.391, C11 1.390, H22 1.079
C11: C10 1.390, C12 1.394, H23 1.081
C12: C11 1.394, N13 1.392, C14 1.397
N13: C12 1.392, H24 1.006, H25 1.006
C14: C12 1.397, C15 1.384, H26 1.083
C15: C9 1.396, C14 1.384, H27 1.084

Triple bond: N1#C2
Aromatic bonds: C9:C10, C9:C15, C10:C11, C11:C12, C12:C14, C14:C15

SMILES: N#C[C@@](N)(CB(O)O)c1ccc(N)cc1